## Bond dissociation enthalpy by substituent, calculated (gas phase, 298.15 K, ±2 kJ/mol)

| substituent | molecule | product | bond dissociation enthalpy (kJ/mol) |
| --- | --- | --- | --- |
| aminomethyl | NCc1ccc2ccc([N+](=O)[O-])nc2c1 | NCc1ccc2c[c]c([N+](=O)[O-])nc2c1 + [H] | 482.6 |
| tert-butyl | CC(C)(C)c1ccc2ccc([N+](=O)[O-])nc2c1 | CC(C)(C)c1ccc2c[c]c([N+](=O)[O-])nc2c1 + [H] | 482.6 |
| H | O=[N+]([O-])c1ccc2ccccc2n1 | O=[N+]([O-])c1[c]cc2ccccc2n1 + [H] | 482.7 |
| ethyl | CCc1ccc2ccc([N+](=O)[O-])nc2c1 | CCc1ccc2c[c]c([N+](=O)[O-])nc2c1 + [H] | 482.7 |
| methoxycarbonyl | COC(=O)c1ccc2ccc([N+](=O)[O-])nc2c1 | COC(=O)c1ccc2c[c]c([N+](=O)[O-])nc2c1 + [H] | 482.9 |
| hydroxymethyl | O=[N+]([O-])c1ccc2ccc(CO)cc2n1 | O=[N+]([O-])c1[c]cc2ccc(CO)cc2n1 + [H] | 482.9 |
| formyl | O=Cc1ccc2ccc([N+](=O)[O-])nc2c1 | O=Cc1ccc2c[c]c([N+](=O)[O-])nc2c1 + [H] | 483.3 |
| amino | Nc1ccc2ccc([N+](=O)[O-])nc2c1 | Nc1ccc2c[c]c([N+](=O)[O-])nc2c1 + [H] | 483.4 |
| methoxy | COc1ccc2ccc([N+](=O)[O-])nc2c1 | COc1ccc2c[c]c([N+](=O)[O-])nc2c1 + [H] | 483.5 |
| methylsulfonyl | CS(=O)(=O)c1ccc2ccc([N+](=O)[O-])nc2c1 | CS(=O)(=O)c1ccc2c[c]c([N+](=O)[O-])nc2c1 + [H] | 483.5 |
| trifluoromethyl | O=[N+]([O-])c1ccc2ccc(C(F)(F)F)cc2n1 | O=[N+]([O-])c1[c]cc2ccc(C(F)(F)F)cc2n1 + [H] | 483.6 |
| cyano | N#Cc1ccc2ccc([N+](=O)[O-])nc2c1 | N#Cc1ccc2c[c]c([N+](=O)[O-])nc2c1 + [H] | 483.9 |

| substituent | molecule | product | bond dissociation enthalpy (kJ/mol) |
| --- | --- | --- | --- |
| phenyl | c1ccc(CCOc2ccccc2)cc1 | [CH](COc1ccccc1)c1ccccc1 + [H] | 374.7 |
| amino | NCCOc1ccccc1 | N[CH]COc1ccccc1 + [H] | 385.5 |
| formyl | O=CCCOc1ccccc1 | O=C[CH]COc1ccccc1 + [H] | 385.8 |
| methylthio | CSCCOc1ccccc1 | CS[CH]COc1ccccc1 + [H] | 390.1 |
| carboxy | O=C(O)CCOc1ccccc1 | O=C(O)[CH]COc1ccccc1 + [H] | 401.0 |
| acetoxy | CC(=O)OCCOc1ccccc1 | CC(=O)O[CH]COc1ccccc1 + [H] | 413.2 |
| chloro | ClCCOc1ccccc1 | Cl[CH]COc1ccccc1 + [H] | 413.8 |
| hydroxymethyl | OCCCOc1ccccc1 | OC[CH]COc1ccccc1 + [H] | 423.2 |
| H | CCOc1ccccc1 | [CH2]COc1ccccc1 + [H] | 430.2 |

| substituent | molecule | product | bond dissociation enthalpy (kJ/mol) |
| --- | --- | --- | --- |
| methyl | CSc1cnccc1C | CSc1[c]nccc1C + [H] | 436.3 |
| ethyl | CCc1ccncc1SC | CCc1ccn[c]c1SC + [H] | 438.9 |
| acetyl | CSc1cnccc1C(C)=O | CSc1[c]nccc1C(C)=O + [H] | 439.0 |
| formyl | CSc1cnccc1C=O | CSc1[c]nccc1C=O + [H] | 440.7 |
| vinyl | C=Cc1ccncc1SC | C=Cc1ccn[c]c1SC + [H] | 443.2 |
| benzyl | CSc1cnccc1Cc1ccccc1 | CSc1[c]nccc1Cc1ccccc1 + [H] | 445.6 |
| methoxy | COc1ccncc1SC | COc1ccn[c]c1SC + [H] | 445.8 |
| mercapto | CSc1cnccc1S | CSc1[c]nccc1S + [H] | 446.3 |
| hydroxy | CSc1cnccc1O | CSc1[c]nccc1O + [H] | 450.6 |
| acetoxy | CSc1cnccc1OC(C)=O | CSc1[c]nccc1OC(C)=O + [H] | 451.4 |
| methylthio | CSc1ccncc1SC | CSc1[c]nccc1SC + [H] | 453.3 |
| cyano | CSc1cnccc1C#N | CSc1[c]nccc1C#N + [H] | 455.3 |